Calculated conformers (isolated molecules, atoms numbered as in the SMILES, hydrogens last, from a machine-learned potential, ±0.4 kJ/mol)

C#C[C@@H]1C[C@H]2CCC[C@@H]2C[C@H](S(N)(=O)=O)C1:

conformer  shape                                        energy above the lowest (kJ/mol)
1          C10-C11-S12-N13 -65°; C11-S12-N13-H32 -117°  0.0
2          C10-C11-S12-N13 175°; C11-S12-N13-H32 118°   0.9
3          C10-C11-S12-N13 171°; C11-S12-N13-H32 -116°  1.4
4          C10-C11-S12-N13 61°; C11-S12-N13-H32 119°    1.5

C#C[C@@H]1C[C@H]2CCC[C@H]2C[C@@H](S(N)(=O)=O)C1:

conformer  shape                                        energy above the lowest (kJ/mol)
1          C10-C11-S12-N13 -63°; C11-S12-N13-H32 120°   0.0
2          C10-C11-S12-N13 -59°; C11-S12-N13-H32 -116°  5.9
3          C10-C11-S12-N13 -173°; C11-S12-N13-H32 115°  6.8

NC(=O)c1cccc(OCC(F)(F)F)c1:

conformer  shape                                                                                               energy above the lowest (kJ/mol)
1          H16-N1-C2-O3 160°; N1-C2-C4-C5 -19°; C7-C8-O9-C10 -177°; C8-O9-C10-C11 179°; O9-C10-C11-F12 -60°    0.0
2          H16-N1-C2-O3 -161°; N1-C2-C4-C5 -161°; C7-C8-O9-C10 -1°; C8-O9-C10-C11 -180°; O9-C10-C11-F12 -180°  4.0
3          H16-N1-C2-O3 -160°; N1-C2-C4-C5 20°; C7-C8-O9-C10 174°; C8-O9-C10-C11 94°; O9-C10-C11-F12 -62°      4.7
4          H16-N1-C2-O3 -159°; N1-C2-C4-C5 21°; C7-C8-O9-C10 1°; C8-O9-C10-C11 180°; O9-C10-C11-F12 61°        5.1

C/C=C/N(C)CC(=O)OC:

conformer  shape                                                                     energy above the lowest (kJ/mol)
1          C2-C3-N4-C5 7°; C3-N4-C6-C7 -75°; N4-C6-C7-O8 -5°; C6-C7-O9-C10 179°      0.0
2          C2-C3-N4-C5 -151°; C3-N4-C6-C7 -68°; N4-C6-C7-O8 -21°; C6-C7-O9-C10 178°  0.1
3          C2-C3-N4-C5 151°; C3-N4-C6-C7 67°; N4-C6-C7-O8 27°; C6-C7-O9-C10 -178°    0.2
4          C2-C3-N4-C5 -153°; C3-N4-C6-C7 -62°; N4-C6-C7-O8 147°; C6-C7-O9-C10 179°  1.7
5          C2-C3-N4-C5 5°; C3-N4-C6-C7 -63°; N4-C6-C7-O8 120°; C6-C7-O9-C10 177°     3.6

CO[C@@](O)(CCF)c1ccncc1:

conformer  shape                                                                                      energy above the lowest (kJ/mol)
1          C1-O2-C3-O4 56°; O2-C3-O4-H17 75°; O2-C3-C5-C6 -54°; C3-C5-C6-F7 -62°; O2-C3-C8-C9 142°    0.0
2          C1-O2-C3-O4 60°; O2-C3-O4-H17 59°; O2-C3-C5-C6 179°; C3-C5-C6-F7 176°; O2-C3-C8-C9 -49°    11.0
3          C1-O2-C3-O4 -61°; O2-C3-O4-H17 -64°; O2-C3-C5-C6 56°; C3-C5-C6-F7 -179°; O2-C3-C8-C9 -16°  13.1
4          C1-O2-C3-O4 55°; O2-C3-O4-H17 -81°; O2-C3-C5-C6 -62°; C3-C5-C6-F7 -178°; O2-C3-C8-C9 -30°  16.4
5          C1-O2-C3-O4 -59°; O2-C3-O4-H17 -69°; O2-C3-C5-C6 53°; C3-C5-C6-F7 73°; O2-C3-C8-C9 166°    16.8

CC/N=C\CC=O:

conformer  shape                                                  energy above the lowest (kJ/mol)
1          C1-C2-N3-C4 100°; N3-C4-C5-C6 86°; C4-C5-C6-O7 -118°   0.0
2          C1-C2-N3-C4 108°; N3-C4-C5-C6 -175°; C4-C5-C6-O7 1°    0.1
3          C1-C2-N3-C4 100°; N3-C4-C5-C6 94°; C4-C5-C6-O7 111°    0.5
4          C1-C2-N3-C4 -87°; N3-C4-C5-C6 111°; C4-C5-C6-O7 -118°  0.6
5          C1-C2-N3-C4 172°; N3-C4-C5-C6 -89°; C4-C5-C6-O7 116°   0.8